# Geometry (computed, isolated molecules, Å, at the energy minimum)

## COCC#CC[Si](C)(C)C, C8H16OSi

26
COCC#CC[Si](C)(C)C
C -3.3072 0.8129 -1.2758
O -3.4082 -0.5553 -0.9447
C -2.5451 -1.3546 -1.7267
C -1.1237 -1.1045 -1.4617
C 0.0447 -0.8822 -1.2475
C 1.4262 -0.5854 -0.8989
Si 1.5347 0.1484 0.8426
C 3.3218 0.5727 1.1795
C 0.4733 1.6799 0.9067
C 0.9174 -1.1193 2.0602
H -3.5641 0.9802 -2.3266
H -4.0126 1.3448 -0.6447
H -2.2984 1.1925 -1.0960
H -2.7903 -2.3867 -1.4853
H -2.7513 -1.1964 -2.7915
H 2.0292 -1.4956 -0.9408
H 1.8570 0.1175 -1.6161
H 3.6937 1.3151 0.4721
H 3.4416 0.9820 2.1836
H 3.9581 -0.3103 1.1040
H 0.7706 2.4017 0.1445
H 0.5503 2.1690 1.8788
H -0.5739 1.4250 0.7402
H 1.5480 -2.0095 2.0614
H 0.9068 -0.7162 3.0740
H -0.0985 -1.4258 1.8088

Rotational constants (GHz): 1.994, 0.503, 0.475

## NS(=O)(=O)[C@H]1CN[C@@H]2CCC[C@H]21, C7H14N2O2S

26
NS(=O)(=O)[C@H]1CN[C@@H]2CCC[C@H]21
N -0.9612 2.7592 -1.9805
S -1.3222 1.4204 -1.0864
O -2.3086 0.6702 -1.7983
O -1.5511 1.8606 0.2564
C 0.1937 0.5006 -1.1465
C 1.3922 1.2857 -0.5379
N 1.9488 0.4066 0.5160
C 0.7890 -0.3247 1.0061
C 0.9022 -1.6338 1.7604
C -0.4519 -2.3267 1.4112
C -1.0585 -1.5637 0.1916
C 0.1434 -0.7661 -0.2877
H -1.4975 2.7769 -2.8359
H -1.0793 3.5999 -1.4342
H 0.3304 0.2858 -2.2044
H 2.1443 1.5010 -1.2937
H 1.0349 2.2366 -0.1326
H 2.3831 0.9675 1.2366
H 0.0813 0.3327 1.5318
H 1.7452 -2.2024 1.3655
H 1.0416 -1.5183 2.8335
H -1.1372 -2.2965 2.2561
H -0.2897 -3.3760 1.1719
H -1.8609 -0.9020 0.5143
H -1.4643 -2.2340 -0.5619
H 0.8525 -1.4593 -0.7516

Rotational constants (GHz): 1.531, 0.672, 0.545

## NS(=O)(=O)[C@H]1CN[C@@H]2CCC[C@@H]21, C7H14N2O2S

26
NS(=O)(=O)[C@H]1CN[C@@H]2CCC[C@@H]21
N 1.1975 3.1252 1.2251
S 1.0728 1.5364 1.6482
O 0.1807 1.4455 2.7617
O 2.4016 1.0116 1.7189
C 0.2551 0.8203 0.2547
C 1.0082 0.9547 -1.0616
N 0.3472 -0.0837 -1.8434
C 0.2788 -1.2750 -0.9883
C -0.9797 -2.0930 -1.2727
C -2.0541 -1.4025 -0.4338
C -1.3232 -1.1252 0.8805
C 0.0851 -0.6987 0.4434
H 0.6412 3.7059 1.8362
H 2.1658 3.4112 1.1998
H -0.7131 1.3179 0.1899
H 0.8824 1.9335 -1.5190
H 2.0764 0.7682 -0.8932
H 0.8312 -0.2729 -2.7103
H 1.1907 -1.8769 -1.0502
H -1.2062 -2.1241 -2.3377
H -0.8393 -3.1180 -0.9220
H -2.9522 -2.0034 -0.3036
H -2.3396 -0.4651 -0.9140
H -1.2594 -2.0468 1.4614
H -1.8001 -0.3746 1.5090
H 0.8521 -1.0704 1.1210

Rotational constants (GHz): 1.688, 0.593, 0.513